## Enthalpies of isomers, computed (isolated molecules, 298.15 K, ±0.02 eV)

### C10H7N5O2

isomer: enthalpy above the lowest of these (eV)
O=C(Oc1ncc[nH]1)n1ncc2ccncc21: 0.000
O=C(Nc1ccc2onnc2c1)c1ccn[nH]1: 1.041
Cc1nncc2ncc(C(=O)[C@H](O)C#N)nc12: 1.248
NC(=O)c1nn[nH]c1C#COc1ccccn1: 2.016
O=C(Oc1ccnnn1)[C@H]1Cc2cncnc21: 2.674

### C3H8NO3P

NC/C=C\P(=O)(O)O: 0.000
CP(C)CO[N+](=O)[O-]: 6.621